Bond lengths and angles (computed, gas phase, atoms numbered as in the SMILES, hydrogens last)

**CC(C)c1cc(O)cc(C(N)=O)c1**

bond,length (Å)
C1-C2,1.528
C2-C3,1.528
C2-C4,1.512
C4:C5,1.392
C5:C6,1.391
C6-O7,1.363
C6:C8,1.388
C8:C9,1.391
C9-C10,1.497
C10-N11,1.365
C10=O12,1.217
C9:C13,1.394
C13:C4,1.394

angle,value (degrees)
C1-C2-C3,110.7
C1-C2-C4,111.4
C3-C2-C4,111.4
C2-C4-C5,120.6
C2-C4-C13,120.5
C5-C4-C13,118.9
C4-C5-C6,120.5
C5-C6-O7,117.1
C5-C6-C8,120.6
O7-C6-C8,122.3
C6-C8-C9,119.3
C8-C9-C10,116.9
C8-C9-C13,120.2
C10-C9-C13,122.9

**CC[C@H]1CO[C@@H](N(C)C)C1**

bond,length (Å)
C1-C2,1.522
C2-C3,1.519
C3-C4,1.521
C4-O5,1.419
O5-C6,1.444
C6-N7,1.438
N7-C8,1.455
N7-C9,1.457
C6-C10,1.531
C10-C3,1.528

angle,value (degrees)
C1-C2-C3,112.9
C2-C3-C4,114.1
C2-C3-C10,115.0
C4-C3-C10,100.7
C3-C4-O5,105.5
C4-O5-C6,109.0
O5-C6-N7,113.2
O5-C6-C10,106.1
N7-C6-C10,114.2
C6-N7-C8,113.8
C6-N7-C9,111.1
C8-N7-C9,109.4
C6-C10-C3,104.4

**N#C/C=C/[C@H](O)Cc1ccccc1**

bond,length (Å)
N1#C2,1.158
C2-C3,1.430
C3=C4,1.336
C4-C5,1.492
C5-O6,1.411
C5-C7,1.536
C7-C8,1.503
C8:C9,1.395
C9:C10,1.392
C10:C11,1.389
C11:C12,1.392
C12:C13,1.389
C13:C8,1.396

angle,value (degrees)
N1-C2-C3,179.4
C2-C3-C4,121.4
C3-C4-C5,123.6
C4-C5-O6,108.7
C4-C5-C7,110.6
O6-C5-C7,111.6
C5-C7-C8,110.9
C7-C8-C9,120.8
C7-C8-C13,120.5
C9-C8-C13,118.7
C8-C9-C10,120.7
C9-C10-C11,120.1
C10-C11-C12,119.7
C11-C12-C13,120.1

**CC(=O)N[C@H]1C[C@H](C#N)C[C@@H](C)[C@]2(CO)COCC[C@H]12**

bond,length (Å)
C1-C2,1.508
C2=O3,1.219
C2-N4,1.361
N4-C5,1.453
C5-C6,1.533
C6-C7,1.532
C7-C8,1.470
C8#N9,1.157
C7-C10,1.534
C10-C11,1.536
C11-C12,1.531
C11-C13,1.548
C13-C14,1.548
C14-O15,1.415
C13-C16,1.529
C16-O17,1.417
O17-C18,1.421
C18-C19,1.519
C19-C20,1.541
C20-C5,1.558
C20-C13,1.557

angle,value (degrees)
C1-C2-O3,122.0
C1-C2-N4,115.5
O3-C2-N4,122.5
C2-N4-C5,122.7
N4-C5-C6,106.8
N4-C5-C20,113.8
C6-C5-C20,111.2
C5-C6-C7,116.2
C6-C7-C8,109.9
C6-C7-C10,115.3
C8-C7-C10,109.6
C7-C8-N9,179.5
C7-C10-C11,114.1
C10-C11-C12,109.1